Reaction enthalpies from bond strengths, calculated (gas phase, 298.15 K, bond dissociation enthalpies in kcal/mol, ±0.7 kcal/mol)

CC(C)(C)c1ccc2c(C(F)(F)F)c[nH]c2c1 + N → Nc1ccc2c(C(F)(F)F)c[nH]c2c1 + CC(C)C; broken C-C in CC(C)(C)c1ccc2c(C(F)(F)F)c[nH]c2c1 98.8, N-H in N 107.2; formed C-N in Nc1ccc2c(C(F)(F)F)c[nH]c2c1 103.8, C-H in CC(C)C 96.8; ΔH 206.0 - 200.6 = 5.4 kcal/mol